Conformers, computed (isolated molecules, atoms numbered as in the SMILES, hydrogens last, machine-learned potential, ±0.1 kcal/mol)

**COS(=O)(=O)c1cccc(C=O)c1**

conformer: shape | relative energy (kcal/mol)
1: C1-O2-S3-O4 -39°; O2-S3-C6-C7 -105°; C9-C10-C11-O12 2° | 0.00
2: C1-O2-S3-O4 -68°; O2-S3-C6-C7 90°; C9-C10-C11-O12 -1° | 0.90

**COS(=O)(=O)c1cccc(CC(C)=O)c1**

1: C1-O2-S3-O4 41°; O2-S3-C6-C7 103°; C9-C10-C11-C12 69°; C10-C11-C12-C13 80° | 0.00
2: C1-O2-S3-O4 -65°; O2-S3-C6-C7 90°; C9-C10-C11-C12 69°; C10-C11-C12-C13 81° | 1.06
3: C1-O2-S3-O4 64°; O2-S3-C6-C7 93°; C9-C10-C11-C12 -107°; C10-C11-C12-C13 61° | 1.88
4: C1-O2-S3-O4 -64°; O2-S3-C6-C7 -94°; C9-C10-C11-C12 97°; C10-C11-C12-C13 -179° | 1.98

**COS(=O)(=O)c1cccc(OC(F)(F)F)c1**

1: C1-O2-S3-O4 -39°; O2-S3-C6-C7 -103°; C9-C10-O11-C12 4°; C10-O11-C12-F13 178° | 0.00
2: C1-O2-S3-O4 67°; O2-S3-C6-C7 -91°; C9-C10-O11-C12 95°; C10-O11-C12-F13 -179° | 0.60
3: C1-O2-S3-O4 -67°; O2-S3-C6-C7 91°; C9-C10-O11-C12 175°; C10-O11-C12-F13 -58° | 0.82
4: C1-O2-S3-O4 68°; O2-S3-C6-C7 84°; C9-C10-O11-C12 -7°; C10-O11-C12-F13 64° | 0.98

**COS(=O)(=O)c1cccc(P(C)C)c1**

1: C1-O2-S3-O4 -173°; O2-S3-C6-C7 74°; C9-C10-P11-C12 123° | 0.00
2: C1-O2-S3-O4 -172°; O2-S3-C6-C7 77°; C9-C10-P11-C12 170° | 0.02
3: C1-O2-S3-O4 41°; O2-S3-C6-C7 109°; C9-C10-P11-C12 55° | 0.63
4: C1-O2-S3-O4 66°; O2-S3-C6-C7 -94°; C9-C10-P11-C12 -70° | 1.09
5: C1-O2-S3-O4 65°; O2-S3-C6-C7 94°; C9-C10-P11-C12 -74° | 1.17

**COS(=O)(=O)c1cccc(S)c1**

1: C1-O2-S3-O4 -41°; O2-S3-C6-C7 73°; C9-C10-S11-H19 175° | 0.00
2: C1-O2-S3-O4 67°; O2-S3-C6-C7 88°; C9-C10-S11-H19 -176° | 1.08
3: C1-O2-S3-O4 -64°; O2-S3-C6-C7 89°; C9-C10-S11-H19 -5° | 1.34
4: C1-O2-S3-O4 -62°; O2-S3-C6-C7 -95°; C9-C10-S11-H19 -4° | 1.35

**COc1cccc(S(=O)(=O)OC)c1**

1: C1-O2-C3-C4 -179°; C6-C7-S8-O9 11°; C7-S8-O11-C12 73° | 0.00
2: C1-O2-C3-C4 0°; C6-C7-S8-O9 37°; C7-S8-O11-C12 -73° | 0.77
3: C1-O2-C3-C4 -179°; C6-C7-S8-O9 22°; C7-S8-O11-C12 179° | 1.23
4: C1-O2-C3-C4 179°; C6-C7-S8-O9 -28°; C7-S8-O11-C12 -178° | 1.25